## Calculated bond dissociation enthalpy by substituent (gas phase, 298.15 K, ±0.6 kcal/mol)

substituent,molecule,product,bond dissociation enthalpy (kcal/mol)
propynyl,CC#CC(CBr)(OC)OC,CC#C[C](OC)OC + [CH2]Br,78.3
methylsulfonyl,COC(CBr)(OC)S(C)(=O)=O,CO[C](OC)S(C)(=O)=O + [CH2]Br,83.0
nitro,COC(CBr)(OC)[N+](=O)[O-],CO[C](OC)[N+](=O)[O-] + [CH2]Br,84.4
aminomethyl,COC(CN)(CBr)OC,CO[C](CN)OC + [CH2]Br,85.7
benzyl,COC(CBr)(Cc1ccccc1)OC,CO[C](Cc1ccccc1)OC + [CH2]Br,86.3
H,COC(CBr)OC,CO[CH]OC + [CH2]Br,87.6

substituent,molecule,product,bond dissociation enthalpy (kcal/mol)
dimethylamino,CC(CN(C)C)C[N+](=O)[O-],CC([CH]N(C)C)C[N+](=O)[O-] + [H],91.9
formyl,CC(CC=O)C[N+](=O)[O-],CC([CH]C=O)C[N+](=O)[O-] + [H],91.9
methylthio,CSCC(C)C[N+](=O)[O-],CS[CH]C(C)C[N+](=O)[O-] + [H],92.9
mercapto,CC(CS)C[N+](=O)[O-],CC([CH]S)C[N+](=O)[O-] + [H],94.4
carbamoyl,CC(CC(N)=O)C[N+](=O)[O-],CC([CH]C(N)=O)C[N+](=O)[O-] + [H],95.5
cyclopropyl,CC(CC1CC1)C[N+](=O)[O-],CC([CH]C1CC1)C[N+](=O)[O-] + [H],96.5
tert-butyl,CC(C[N+](=O)[O-])CC(C)(C)C,CC([CH]C(C)(C)C)C[N+](=O)[O-] + [H],97.6
nitro,CC(C[N+](=O)[O-])C[N+](=O)[O-],CC([CH][N+](=O)[O-])C[N+](=O)[O-] + [H],97.9
acetoxy,CC(=O)OCC(C)C[N+](=O)[O-],CC(=O)O[CH]C(C)C[N+](=O)[O-] + [H],98.8
aminomethyl,CC(CCN)C[N+](=O)[O-],CC([CH]CN)C[N+](=O)[O-] + [H],98.9
bromo,CC(CBr)C[N+](=O)[O-],CC([CH]Br)C[N+](=O)[O-] + [H],99.2
isopropyl,CC(C)CC(C)C[N+](=O)[O-],CC(C)[CH]C(C)C[N+](=O)[O-] + [H],99.3